Geometry, computed (isolated molecules, Å, at the energy minimum):

30
C11H18O
C -1.9209 -0.8620 -0.6041
C 0.7466 0.4055 0.1610
H 0.2524 2.3828 0.7213
H 2.3935 -0.9670 2.8595
C 3.1344 -0.3246 0.2990
H -0.8102 1.6086 -0.5734
C 0.4047 -0.7532 -0.7476
H -2.6957 0.0876 -2.9992
H 3.2101 1.3027 2.4172
H -1.6994 -1.2399 0.3872
H 1.3303 -1.8130 1.7431
C -4.7786 0.0701 -2.7425
H -4.9934 0.4578 -3.7268
O -0.8469 -0.6184 -1.3993
H 0.6930 -0.5004 2.7408
C 0.0275 1.5275 0.1034
H 2.5829 2.2669 1.0769
H 1.1383 -0.8305 -1.5487
C 2.3335 1.4865 1.7955
C 1.9296 0.1933 1.0942
C -3.5198 -0.1371 -2.3339
H 3.9883 -0.4537 0.9646
H 3.4153 0.3813 -0.4833
C -3.1760 -0.6565 -1.0248
H 2.9319 -1.2891 -0.1665
H 1.5375 1.8548 2.4423
H -3.9727 -0.8976 -0.3348
C 1.5586 -0.8368 2.1699
H -5.6189 -0.1485 -2.0965
H 0.4241 -1.6971 -0.1948

Structure: C=C/C=C\OCC(=C)C(C)(C)C

32
C13H15N3S
H 0.0177 -3.0700 1.6649
C 1.1799 1.1322 0.3010
C 1.0042 2.4726 -0.4231
H 1.2733 2.3315 3.3793
C 0.4821 0.0477 -0.4506
H -0.0655 2.6955 -0.4897
C -1.6824 -3.9909 -1.0764
H -2.7523 -2.0566 -3.6126
H 1.3840 2.4049 -1.4446
C -2.2710 -2.3441 -2.6882
C 0.7200 1.2558 1.7447
C -1.0036 -1.6790 -0.7286
H 1.7990 4.3617 2.3538
C -2.3034 -3.6651 -2.2898
C -1.0495 -3.0176 -0.2898
S -1.5340 -5.5070 -0.2714
H -0.3603 1.4638 1.7509
H 1.5121 4.5513 -0.1253
H 0.7409 -0.0544 -1.5117
C -1.6277 -1.3557 -1.9204
H -2.7960 -4.4167 -2.8888
H 2.7878 3.4175 0.3217
C 1.7094 3.5863 0.3431
N 1.4977 2.3040 2.3947
H 0.1814 3.8780 1.8221
H 0.8725 0.3154 2.2711
C 1.2489 3.6077 1.7919
H 2.2504 0.8960 0.3046
N -0.3708 -0.7269 0.0912
C -0.5113 -3.6124 0.8948
N -0.6938 -4.9000 1.0306
H -1.6398 -0.3255 -2.2494

Structure: C(=N\c1cccc2sncc12)/[C@H]1CCCNC1

18
C8H7BrO2
C -0.3289 -0.0138 1.6168
C 0.9341 -0.3441 2.0890
O -2.7051 0.9511 0.7659
H 1.1124 -0.4070 3.1525
C 1.9606 -0.5873 1.1868
H -0.6527 -0.4755 -2.5092
H -1.1327 0.1811 2.3097
H 2.9496 -0.8407 1.5407
C 1.7162 -0.4977 -0.1777
C 0.2879 -0.0804 -2.1535
O -2.4188 0.1599 -1.3008
Br 0.2963 1.7951 -2.7165
H 2.5208 -0.6707 -0.8799
C 0.4527 -0.1803 -0.6723
C -1.9633 0.3818 -0.2069
H 1.1291 -0.5336 -2.6656
H -3.5749 1.0991 0.3744
C -0.5833 0.0630 0.2468

Structure: O=C(O)c1ccccc1CBr

19
C5H8ClNO4
H -0.6156 -0.8877 1.9688
H -2.3570 0.5774 -2.1527
H 0.8450 -2.8512 1.7179
H -1.1943 -0.5349 -2.8653
Cl 2.5543 -1.9314 0.4057
H 1.4018 0.6518 0.2552
H -1.2589 1.1535 -3.4329
N -0.0953 1.6336 1.3148
O 0.6747 2.0995 2.1364
C 0.8689 -2.0519 0.9848
O -0.4477 0.0667 -0.4458
O 0.4295 1.7936 -1.5947
C 0.4082 0.3859 0.6035
H 1.0416 -0.4737 2.4382
O -1.2047 2.0493 1.0470
H 0.2611 -2.3258 0.1288
C 0.4037 -0.7502 1.6016
C -1.3569 0.5005 -2.5740
C -0.3583 0.8951 -1.5373

Structure: CC(=O)O[C@H](CCCl)[N+](=O)[O-]

24
C7H15NO
H -1.4148 2.0856 -0.1564
H -1.5748 -0.9125 -0.6856
C 1.5123 0.3341 2.2706
C -1.6373 1.0614 0.1568
H 1.2434 -0.6682 2.6030
H 0.9399 1.7530 0.7721
H -1.0906 -0.2666 1.7636
C 0.2910 -2.0565 -2.1702
H 1.3603 1.0308 3.0942
H 0.4710 1.1505 -1.5802
H -1.8203 0.3577 -1.8918
H 1.9080 -0.2186 -0.2368
O 0.6337 -0.6865 -2.2946
C -1.2901 0.1002 -0.9747
H 0.5490 -2.4429 -1.1847
C -0.8177 0.7263 1.3964
H 2.5734 0.3365 2.0186
H -1.0147 1.4425 2.1960
H -2.7046 1.0219 0.3746
H -0.7716 -2.2220 -2.3567
N 0.9171 -0.2125 -0.0200
C 0.6688 0.7272 1.0744
C 0.2047 0.1398 -1.2395
H 0.8641 -2.5809 -2.9291

Structure: CO[C@H]1CCC[C@@H](C)N1

36
C13H21ClSi
Si 0.6568 2.2470 0.8711
H 1.7511 -2.1007 -0.2483
H 1.2735 -0.1422 0.7161
C -1.9479 -2.5339 1.1901
H 0.3148 3.5762 -1.1956
H 1.1654 3.3613 3.0197
H -3.4540 -3.0291 -1.7992
H 0.1502 -2.1788 1.4644
H 1.4103 -3.0317 -1.6885
C -2.6686 -2.8372 -1.0814
C -1.3621 -2.6589 -1.5183
H 1.4928 1.6316 3.1168
C -0.3286 -2.4114 -0.6118
C 1.5717 2.5091 2.4730
H -1.1400 -2.7121 -2.5769
C -0.6403 -2.3563 0.7455
H -1.5975 2.7440 1.7632
C 1.0755 -2.1735 -1.1023
H 1.9175 3.8613 -0.5116
H -2.1673 -2.4884 2.2478
H -1.2850 1.0086 1.7932
C 1.1968 -0.9168 -1.9700
C -1.1529 1.9185 1.2047
H 2.6295 2.6955 2.2891
H -1.7195 1.7999 0.2805
H -0.3873 0.2418 -1.0952
H 2.2408 -0.7819 -2.2543
H 0.4973 4.6198 0.2116
C -2.9672 -2.7713 0.2767
H 0.7941 1.1928 -1.9844
H 0.6334 -1.0631 -2.8941
C 1.3493 0.6998 0.0266
Cl 3.1312 0.9270 -0.2156
C 0.6829 0.3521 -1.2960
H -3.9834 -2.9090 0.6178
C 0.8666 3.7100 -0.2643

Structure: C[Si](C)(C)[C@H](Cl)CCCc1ccccc1